Calculated tautomers (gas phase, 298.15 K, ±0.4 to 0.8 kcal/mol)

| tautomer A | tautomer B | ΔH (A to B) (kcal/mol) | ΔG (A to B) (kcal/mol) |
| --- | --- | --- | --- |
| C[Si](C)(C)C1COC(=O)C1 | C[Si](C)(C)C1C=C(O)OC1 | 24.7 | 24.5 |
| C[Si](C)(C)C1COC(=O)C1C1CCC1 | C[Si](C)(C)C1COC(O)=C1C1CCC1 | 24.5 | 23.7 |
| C[Si](C)(C)C1COC(=O)C1Cc1ccccc1 | C[Si](C)(C)C1COC(O)=C1Cc1ccccc1 | 24.6 | 23.5 |
| N#CC1C(=O)OCC1F | N#CC1=C(O)OCC1F | 10.5 | 10.5 |
| N#CC1CCOC1=O | N#CC1=C(O)OCC1 | 14.4 | 14.2 |
| N#CC1COC(=O)C1 | N#CC1C=C(O)OC1 | 22.6 | 22.3 |
| N#CC1COC(=O)C1c1ccc(N)cc1 | N#CC1COC(O)=C1c1ccc(N)cc1 | 18.7 | 18.5 |
| N#CCC1C(=O)OCC1C=O | N#CCC1=C(O)OCC1C=O | 21.5 | 20.8 |
| N#CCC1C(=O)OCC1C=O | N#CCC1C(=O)OCC1=CO | 6.6 | 6.6 |
| N#CCC1C(=O)OCC1C=O | N#CCC1=C(O)OCC1=CO | 24.4 | 23.6 |
| N#CCC1C(=O)OCC1CCO | N#CCC1=C(O)OCC1CCO | 22.5 | 21.5 |
| N#CCC1COC(=O)C1 | N#CCC1C=C(O)OC1 | 22.1 | 21.8 |
| N#Cc1ccc(C2C(=O)OCC2CC(=O)O)cc1 | N#Cc1ccc(C2C(=O)OCC2C=C(O)O)cc1 | 23.9 | 24.0 |
| N#Cc1ccc(C2C(=O)OCC2CC(=O)O)cc1 | N#Cc1ccc(C2=C(O)OCC2CC(=O)O)cc1 | 16.6 | 16.4 |
| N#Cc1ccc(C2C(=O)OCC2CC(=O)O)cc1 | N#Cc1ccc(C2=C(O)OCC2C=C(O)O)cc1 | 41.4 | 41.3 |
| N#Cc1ccc(C2CCOC2=O)cc1 | N#Cc1ccc(C2=C(O)OCC2)cc1 | 16.9 | 16.6 |